Calculated geometry and vibrations (isolated molecules, Å, at the energy minimum)

C[C@@H](N=[N+]=[N-])C(F)(F)F, C3H4F3N3

13
C3H4F3N3
N 0.0124 0.9753 1.0526
F -0.0986 0.9940 -1.8166
H 2.0080 0.2235 -0.4798
F -1.9536 0.4420 -0.8719
C -0.6950 0.0476 -1.0958
C 1.4746 -0.6112 -0.0320
H -0.5131 -1.0466 0.6916
N -1.9488 1.4354 2.2925
N -1.0474 1.1586 1.6674
F -0.7487 -1.0609 -1.8425
C 0.0302 -0.2284 0.2130
H 1.5339 -1.4716 -0.6937
H 1.9460 -0.8576 0.9152

Harmonic vibrations (cm^-1): 54, 76, 169, 229, 234, 257, 331, 402, 466, 538, 571, 577, 668, 670, 815, 904, 1030, 1112, 1155, 1188, 1218, 1291, 1315, 1351, 1399, 1426, 1503, 1511, 2186, 3055, 3068, 3156, 3157
Zero-point energy: 222 kJ/mol
Entropy at 298.15 K (vibrations below 60 cm^-1 counted as 60): 384.4 J/(mol K)
Rotational constants (GHz): 2.551, 1.321, 1.057

C[C@@H](N=[N+]=[N-])C1CC1, C5H9N3

17
C5H9N3
H 1.8602 -0.9292 0.7089
H -2.0961 1.1777 -0.8539
H -0.8436 -1.5913 2.0740
C 1.0383 -0.6451 1.3497
N 0.5165 1.5603 -1.1066
C -0.2537 -1.3976 1.1921
H -1.5285 0.5546 -2.4053
C -0.1476 0.0197 0.7094
H -2.0864 -0.5669 -1.1502
H -0.2879 -2.1748 0.4422
N 2.7801 1.8096 -0.4710
C -0.1511 0.2752 -0.7714
H 1.3259 -0.3253 2.3390
H 0.3935 -0.5369 -1.2668
C -1.5542 0.3644 -1.3346
H -0.6589 0.7744 1.2930
N 1.6934 1.6311 -0.7485

Harmonic vibrations (cm^-1): 49, 97, 162, 214, 236, 290, 336, 448, 483, 577, 662, 767, 822, 838, 884, 946, 961, 999, 1054, 1082, 1103, 1139, 1154, 1202, 1222, 1224, 1291, 1310, 1343, 1417, 1432, 1475, 1496, 1506, 1519, 2169, 3004, 3049, 3131, 3138, 3144, 3148, 3162, 3232, 3244
Zero-point energy: 372 kJ/mol
Entropy at 298.15 K (vibrations below 60 cm^-1 counted as 60): 374.4 J/(mol K)
Rotational constants (GHz): 2.815, 1.812, 1.169

C[C@@H](N=[N+]=[N-])[Si](C)(C)C, C5H13N3Si

22
C5H13N3Si
H 1.8583 0.1951 -1.8390
H 1.7005 0.9284 1.4929
H 1.2209 -1.4313 -2.0896
H -2.5924 -0.9090 -0.1911
C -1.8715 -1.0429 -0.9977
H -1.6771 -2.1116 -1.0976
H 0.5518 -1.8423 0.8761
H -2.3317 -0.6995 -1.9251
C 0.9462 -0.3784 -2.0078
H -1.0765 2.1170 -1.3784
H 2.1353 -0.5766 2.3082
H 2.5133 -0.3509 0.5971
Si -0.3016 -0.1039 -0.6443
C -0.6599 1.7185 -0.4517
H 0.2426 2.2878 -0.2255
N -0.6460 0.4693 2.6037
N -0.7889 1.4442 3.1748
C 1.7724 -0.1535 1.3712
C 0.4322 -0.7624 0.9805
H -1.3829 1.9079 0.3426
H 0.5353 -0.0689 -2.9702
N -0.5801 -0.6370 2.0710

Harmonic vibrations (cm^-1): 33, 63, 130, 138, 144, 162, 169, 176, 197, 200, 215, 246, 300, 321, 440, 559, 587, 656, 679, 694, 705, 707, 766, 772, 853, 863, 865, 881, 984, 1046, 1127, 1240, 1289, 1291, 1294, 1299, 1356, 1410, 1458, 1459, 1461, 1470, 1472, 1478, 1500, 1510, 2157, 3027, 3028, 3030, 3031, 3057, 3104, 3108, 3109, 3112, 3113, 3116, 3116, 3121
Zero-point energy: 472 kJ/mol
Entropy at 298.15 K (vibrations below 60 cm^-1 counted as 60): 464.4 J/(mol K)
Rotational constants (GHz): 1.950, 0.973, 0.887

C[C@@H](S)N=[N+]=[N-], C2H5N3S

11
C2H5N3S
N -0.7149 0.2250 -3.1808
H -0.8871 1.1562 0.1020
C -0.1614 0.3398 0.0726
N -0.5393 -0.6210 -0.9789
H 0.0700 0.2555 2.2031
H 0.5747 -1.2145 1.3534
S 1.4173 1.1802 -0.2583
C -0.1655 -0.4164 1.3822
H -1.1451 -0.8622 1.5456
H 2.1732 0.0825 -0.1329
N -0.6219 -0.1251 -2.1079

Harmonic vibrations (cm^-1): 71, 156, 242, 256, 323, 370, 430, 570, 630, 663, 876, 892, 1042, 1110, 1152, 1281, 1306, 1330, 1419, 1492, 1502, 2180, 2697, 3043, 3051, 3131, 3150
Zero-point energy: 206 kJ/mol
Entropy at 298.15 K (vibrations below 60 cm^-1 counted as 60): 345.5 J/(mol K)
Rotational constants (GHz): 4.523, 2.178, 1.546

CN(C)CCN=[N+]=[N-], C4H10N4

18
C4H10N4
N -2.1911 -0.4524 -2.3150
H -1.6389 0.4524 0.8790
N -0.3206 0.9905 -2.2539
H 1.7214 0.2931 -0.6743
C 0.9679 -1.6186 0.7352
C 0.8512 0.6139 -0.1011
H 1.5082 -1.3266 1.6493
N -1.2963 0.2369 -2.2100
H -1.4753 -1.1901 1.4799
H 0.6757 2.4404 -1.1997
H 1.6977 -1.8676 -0.0326
H 1.2181 1.1501 0.7914
C 0.0556 1.5804 -0.9609
N 0.0886 -0.5683 0.2549
H 0.3822 -2.5091 0.9557
H -0.8298 1.9464 -0.4374
H -0.4891 0.1076 2.1871
C -0.9254 -0.2790 1.2525

Harmonic vibrations (cm^-1): 46, 72, 106, 218, 236, 263, 308, 354, 405, 436, 534, 566, 660, 802, 871, 974, 1005, 1071, 1082, 1094, 1124, 1185, 1215, 1275, 1314, 1317, 1330, 1382, 1415, 1445, 1470, 1488, 1494, 1502, 1506, 1514, 1518, 2179, 2918, 2939, 2944, 3046, 3080, 3084, 3087, 3126, 3129, 3131
Zero-point energy: 402 kJ/mol
Entropy at 298.15 K (vibrations below 60 cm^-1 counted as 60): 388.3 J/(mol K)
Rotational constants (GHz): 3.065, 1.472, 1.249

CSCCN=[N+]=[N-], C3H7N3S

14
C3H7N3S
H -1.7208 -0.2799 1.6520
N 2.4395 -0.1067 1.8727
N 0.2173 -0.9098 1.9218
H -0.5302 0.8537 1.0174
C -0.9516 -0.8400 -0.2651
H 1.3698 1.1234 -2.3927
H -0.3614 1.3172 -2.0814
H -1.7819 -0.3652 -0.7912
C 0.5824 0.9792 -1.6575
C -0.7818 -0.2050 1.1064
H -1.1859 -1.8971 -0.1480
N 1.3589 -0.4499 1.8418
H 0.8247 1.5653 -0.7735
S 0.5209 -0.7852 -1.3027

Harmonic vibrations (cm^-1): 31, 75, 116, 175, 208, 263, 323, 461, 559, 651, 679, 749, 827, 923, 970, 977, 1021, 1071, 1218, 1238, 1306, 1351, 1360, 1379, 1453, 1476, 1490, 1503, 2180, 3039, 3044, 3046, 3106, 3117, 3126, 3147
Zero-point energy: 285 kJ/mol
Entropy at 298.15 K (vibrations below 60 cm^-1 counted as 60): 379.3 J/(mol K)
Rotational constants (GHz): 3.222, 1.592, 1.280